Electron affinities of radicals (computed, isolated molecules, 298.15 K, from a machine-learned potential, ±1.9 kJ/mol)

{"radical": "O=C(OCO)[C](O)c1ccccc1", "anion": "O=C(OCO)[C-](O)c1ccccc1", "electron_affinity_kj_per_mol": 183}
{"radical": "[O]C(C(=O)OCO)c1ccccc1", "anion": "O=C(OCO)C([O-])c1ccccc1", "electron_affinity_kj_per_mol": 273}
{"radical": "O=C(OC[S])C(O)Br", "anion": "O=C(OC[S-])C(O)Br", "electron_affinity_kj_per_mol": 281}
{"radical": "O=C(OCS)[C](O)Br", "anion": "O=C(OCS)[C-](O)Br", "electron_affinity_kj_per_mol": 177}
{"radical": "O=C(OC[S])C(O)C(F)(F)F", "anion": "O=C(OC[S-])C(O)C(F)(F)F", "electron_affinity_kj_per_mol": 275}
{"radical": "O=C(OCS)[C](O)C(F)(F)F", "anion": "O=C(OCS)[C-](O)C(F)(F)F", "electron_affinity_kj_per_mol": 226}
{"radical": "[O]C(C(=O)OCS)C(F)(F)F", "anion": "O=C(OCS)C([O-])C(F)(F)F", "electron_affinity_kj_per_mol": 318}
{"radical": "O=C(OC[S])C(O)Cc1ccccc1", "anion": "O=C(OC[S-])C(O)Cc1ccccc1", "electron_affinity_kj_per_mol": 274}
{"radical": "O=C(OCS)[C](O)Cc1ccccc1", "anion": "O=C(OCS)[C-](O)Cc1ccccc1", "electron_affinity_kj_per_mol": 165}
{"radical": "[O]C(Cc1ccccc1)C(=O)OCS", "anion": "O=C(OCS)C([O-])Cc1ccccc1", "electron_affinity_kj_per_mol": 263}
{"radical": "O=C(OC[S])C(O)Cl", "anion": "O=C(OC[S-])C(O)Cl", "electron_affinity_kj_per_mol": 279}
{"radical": "O=C(OCS)[C](O)Cl", "anion": "O=C(OCS)[C-](O)Cl", "electron_affinity_kj_per_mol": 162}
{"radical": "O=C(OC[S])C(O)F", "anion": "O=C(OC[S-])C(O)F", "electron_affinity_kj_per_mol": 268}
{"radical": "O=C(OCS)[C](O)F", "anion": "O=C(OCS)[C-](O)F", "electron_affinity_kj_per_mol": 152}
{"radical": "[O]C(F)C(=O)OCS", "anion": "O=C(OCS)C([O-])F", "electron_affinity_kj_per_mol": 333}
{"radical": "O=C(OC[S])C(O)S", "anion": "O=C(OC[S-])C(O)S", "electron_affinity_kj_per_mol": 269}
{"radical": "O=C(OCS)[C](O)S", "anion": "O=C(OCS)[C-](O)S", "electron_affinity_kj_per_mol": 183}
{"radical": "O=C(OCS)C(O)[S]", "anion": "O=C(OCS)C(O)[S-]", "electron_affinity_kj_per_mol": 281}
{"radical": "O=C(OC[S])C(O)[N+](=O)[O-]", "anion": "O=C(OC[S-])C(O)[N+](=O)[O-]", "electron_affinity_kj_per_mol": 291}